Bonds broken and formed (computed, gas phase, 298.15 K, bond dissociation enthalpies in kJ/mol, machine-learned potential, ±2 kJ/mol)

C=CCCNC(=O)CS(C)=O + Br -> CS(=O)CC(=O)Br + C=CCCN: ΔH 92.6 kJ/mol
  broken: C-N in C=CCCNC(=O)CS(C)=O 430.0, Br-H in Br 364.7
  formed: C-Br in CS(=O)CC(=O)Br 283.1, N-H in C=CCCN 419.0

C=CCNC(=O)CCl + OO -> C=CCNC(=O)O + OCCl: ΔH -284.4 kJ/mol
  broken: C-C in C=CCNC(=O)CCl 358.4, O-O in OO 209.5
  formed: C-O in C=CCNC(=O)O 456.6, C-O in OCCl 395.7